Calculated conformers (isolated molecules, atoms numbered as in the SMILES, hydrogens last, ±0.004 eV)

**FC(F)(F)Oc1ccns1**

conformer	shape	energy above the lowest (eV)
1	F1-C2-O5-C6 -179°; C2-O5-C6-C7 0°	0.000
2	F1-C2-O5-C6 60°; C2-O5-C6-C7 180°	0.029

**FC(F)(F)Oc1ccsc1**

conformer	shape	energy above the lowest (eV)
1	F1-C2-O5-C6 -180°; C2-O5-C6-C7 179°	0.000
2	F1-C2-O5-C6 180°; C2-O5-C6-C7 1°	0.030

**FC(F)(F)Oc1cn[nH]c1Sc1ncsn1**

conformer	shape	energy above the lowest (eV)
1	F1-C2-O5-C6 180°; C2-O5-C6-C7 -83°; N9-C10-S11-C12 -14°; C10-S11-C12-N13 -175°; hydrogen bond N9-H···N16 2.05 Å	0.000
2	F1-C2-O5-C6 62°; C2-O5-C6-C7 -80°; N9-C10-S11-C12 40°; C10-S11-C12-N13 -27°; hydrogen bond N9-H···N13 2.16 Å	0.040
3	F1-C2-O5-C6 62°; C2-O5-C6-C7 -82°; N9-C10-S11-C12 49°; C10-S11-C12-N13 -32°; hydrogen bond N9-H···N13 2.26 Å	0.041

**FC(F)(F)Oc1cnc(Oc2c[nH]nn2)nn1**

conformer	shape	energy above the lowest (eV)
1	F1-C2-O5-C6 -180°; C2-O5-C6-C7 179°; N8-C9-O10-C11 -180°; C9-O10-C11-C12 1°	0.000
2	F1-C2-O5-C6 62°; C2-O5-C6-C7 179°; N8-C9-O10-C11 169°; C9-O10-C11-C12 104°	0.054
3	F1-C2-O5-C6 -180°; C2-O5-C6-C7 -179°; N8-C9-O10-C11 -21°; C9-O10-C11-C12 122°	0.078
4	F1-C2-O5-C6 62°; C2-O5-C6-C7 178°; N8-C9-O10-C11 -2°; C9-O10-C11-C12 -1°	0.116

**FC(F)(F)Oc1cnc(S)c(C[C@@H]2CCc3ccccc3C2)c1**

conformer	shape	energy above the lowest (eV)
1	F1-C2-O5-C6 179°; C2-O5-C6-C7 94°; N8-C9-S10-H25 1°; C9-C11-C12-C13 -80°; C11-C12-C13-C14 -66°	0.000
2	F1-C2-O5-C6 61°; C2-O5-C6-C7 95°; N8-C9-S10-H25 0°; C9-C11-C12-C13 81°; C11-C12-C13-C14 -175°	0.007
3	F1-C2-O5-C6 60°; C2-O5-C6-C7 -92°; N8-C9-S10-H25 1°; C9-C11-C12-C13 -79°; C11-C12-C13-C14 -68°	0.008
4	F1-C2-O5-C6 -180°; C2-O5-C6-C7 -1°; N8-C9-S10-H25 2°; C9-C11-C12-C13 -79°; C11-C12-C13-C14 -68°	0.045
5	F1-C2-O5-C6 -59°; C2-O5-C6-C7 95°; N8-C9-S10-H25 -2°; C9-C11-C12-C13 100°; C11-C12-C13-C14 63°	0.066

**FC(F)(F)Oc1cnc(S)cc1CCCc1nnsn1**

conformer	shape	energy above the lowest (eV)
1	F1-C2-O5-C6 -64°; C2-O5-C6-C7 80°; N8-C9-S10-H22 -1°; C11-C12-C13-C14 100°; C12-C13-C14-C15 -66°	0.000
2	F1-C2-O5-C6 68°; C2-O5-C6-C7 -13°; N8-C9-S10-H22 -1°; C11-C12-C13-C14 107°; C12-C13-C14-C15 -70°	0.021
3	F1-C2-O5-C6 169°; C2-O5-C6-C7 24°; N8-C9-S10-H22 0°; C11-C12-C13-C14 101°; C12-C13-C14-C15 -66°	0.043
4	F1-C2-O5-C6 176°; C2-O5-C6-C7 12°; N8-C9-S10-H22 -2°; C11-C12-C13-C14 80°; C12-C13-C14-C15 67°	0.049
5	F1-C2-O5-C6 65°; C2-O5-C6-C7 -80°; N8-C9-S10-H22 0°; C11-C12-C13-C14 -99°; C12-C13-C14-C15 -179°	0.052